Calculated reaction enthalpies from bond strengths (gas phase, 298.15 K, bond dissociation enthalpies in kJ/mol, from a machine-learned potential, ±2 kJ/mol):

C#CCCCCC1CC1 + [H][H] → C1CC1 + C#CCCCC
Broken: C-C in C#CCCCCC1CC1 411, H-H in [H][H] 435
Formed: C-H in C1CC1 455, C-H in C#CCCCC 424
ΔH = 846 - 879 = -33 kJ/mol

C#CCCCCCC=C + F → C=CCCCCCF + C#C
Broken: C-C in C#CCCCCCC=C 524, F-H in F 570
Formed: C-F in C=CCCCCCF 474, C-H in C#C 557
ΔH = 1094 - 1031 = 63 kJ/mol

C#CCCCCCF + Br → FCCCCCBr + C#C
Broken: C-C in C#CCCCCCF 524, Br-H in Br 365
Formed: C-Br in FCCCCCBr 299, C-H in C#C 557
ΔH = 889 - 856 = 33 kJ/mol